Enthalpies of isomers (calculated, gas phase, 298.15 K):

**C10H15P (±0.009 eV)**

isomer	relative enthalpy (eV)
C#CC/C(=C\P(C)C)C1CC1	0.000
C#CC/C(=C/P(C)C)C1CC1	0.057

**C6H8O5 (±0.009 eV)**

isomer	relative enthalpy (eV)
O=C(O)[C@@H](O)C(=O)C[C@H]1CO1	0.000
O=C(O)[C@@H](O)C(=O)C[C@@H]1CO1	0.011

**C5H7ClO3S (±0.02 eV)**

isomer	relative enthalpy (eV)
O=C(O)CCC(=O)SCCl	0.000
O=C(O)CCOC(=S)CCl	0.631
O=C(O)COC(=S)CCCl	0.637
C[S@@](=O)[C@H]1COC(=O)[C@@H]1Cl	1.402
C[S@@](=O)CC(=O)C(=O)CCl	1.957